## Reaction energies, calculated (gas phase, 298.15 K, from a machine-learned potential, ±4 kJ/mol)

{"reaction": "O=[N+]([O-])c1cc(Cc2ccccc2)cnc1[N+](=O)[O-] + water (O) ⇌ O=[N+]([O-])c1cncc(Cc2ccccc2)c1 + nitric acid (O[N+](=O)[O-])", "type": "reverse of the nitration of the aromatic ring with nitric acid", "heat_of_reaction_kj_per_mol": 83}
{"reaction": "O=[N+]([O-])c1cncc(Cc2ccccc2)c1Cl + hydrogen chloride (Cl) ⇌ O=[N+]([O-])c1cncc(Cc2ccccc2)c1 + chlorine (ClCl)", "type": "reverse of the chlorination of the aromatic ring", "heat_of_reaction_kj_per_mol": 96}
{"reaction": "Nc1cncc(Cc2ccccc2)c1 + 2 water (O) ⇌ O=[N+]([O-])c1cncc(Cc2ccccc2)c1 + 3 hydrogen ([H][H])", "type": "reverse of the reduction of the nitro group with hydrogen", "heat_of_reaction_kj_per_mol": 465}
{"reaction": "O=[N+]([O-])c1cncc(C(Cl)c2ccccc2)c1 + hydrogen chloride (Cl) ⇌ O=[N+]([O-])c1cncc(Cc2ccccc2)c1 + chlorine (ClCl)", "type": "reverse of the chlorination of a saturated carbon", "heat_of_reaction_kj_per_mol": 113}